A distorted molecule: calculated positions (Å), displacements from the relaxed shape (Å), forces (eV/Å, ±0.009) and work on the way back, half of force times distance (eV); atoms in the order of the SMILES, hydrogens last

# CC#CCC(=C=O)CC

Positions:
C1 -2.711 -0.872 -1.920
C2 -1.862 -0.130 -1.008
C3 -1.359 0.459 -0.181
C4 -0.326 0.943 0.867
C5 0.485 0.125 1.375
C6 0.730 0.049 2.620
O7 0.507 -0.110 3.786
C8 1.621 -0.544 0.480
C9 2.292 0.313 -0.278
H10 -3.009 -0.175 -2.885
H11 -2.241 -1.673 -2.421
H12 -3.648 -1.289 -1.441
H13 0.040 1.919 0.288
H14 -1.056 1.415 1.546
H15 0.875 -1.240 0.098
H16 2.299 -1.060 1.211
H17 2.994 0.981 0.116
H18 1.580 1.015 -1.192
H19 2.965 -0.328 -1.122

Displacements:
C1 0.041 0.050 0.090
C2 0.093 0.058 0.022
C3 -0.050 0.038 0.033
C4 0.163 -0.188 0.096
C5 -0.067 -0.098 -0.021
C6 0.127 -0.062 -0.082
O7 -0.148 -0.122 -0.078
C8 0.118 0.017 -0.046
C9 -0.083 -0.022 0.069
H10 0.061 0.092 -0.066
H11 -0.066 0.064 0.021
H12 -0.008 0.055 0.104
H13 0.036 -0.054 0.008
H14 0.073 -0.139 0.002
H15 -0.037 -0.015 0.209
H16 0.170 0.136 0.060
H17 0.006 -0.014 -0.148
H18 -0.184 0.064 -0.184
H19 -0.069 -0.063 -0.149

Forces:
C1 -2.231 1.886 -2.177
C2 -4.986 -4.980 -6.655
C3 6.469 4.010 7.482
C4 -10.714 10.663 -7.032
C5 9.810 -6.835 1.734
C6 -2.353 -0.572 5.478
O7 1.580 0.256 -1.810
C8 -5.101 -4.500 6.579
C9 2.912 3.707 -11.394
H10 0.376 -1.484 2.568
H11 0.869 -1.011 -0.160
H12 1.065 0.780 -0.515
H13 0.128 -1.802 1.228
H14 0.669 -0.074 0.527
H15 1.123 -0.609 -1.278
H16 -0.612 0.020 -0.756
H17 0.664 0.971 1.040
H18 1.844 -1.998 3.018
H19 -1.515 1.575 2.121

Work:
C1 0.097
C2 0.449
C3 -0.038
C4 2.213
C5 0.012
C6 0.356
O7 0.062
C8 0.491
C9 0.555
H10 0.142
H11 0.063
H12 0.010
H13 -0.056
H14 -0.030
H15 0.150
H16 0.073
H17 0.082
H18 0.511
H19 0.155

Sum of the work: 5.296 eV. Energy above the relaxed shape: 5.086 eV